Bond lengths and angles of COc1ccc2ccnnc2c1, calculated (isolated molecules, atoms numbered as in the SMILES, hydrogens last)

| bond | length (Å) |
| --- | --- |
| C1-O2 | 1.417 |
| O2-C3 | 1.353 |
| C3:C4 | 1.424 |
| C4:C5 | 1.362 |
| C5:C6 | 1.421 |
| C6:C7 | 1.399 |
| C7:C8 | 1.373 |
| C8:N9 | 1.356 |
| N9:N10 | 1.304 |
| N10:C11 | 1.363 |
| C11:C12 | 1.419 |
| C12:C3 | 1.370 |
| C11:C6 | 1.412 |

| angle | value (degrees) |
| --- | --- |
| C1-O2-C3 | 116.5 |
| O2-C3-C4 | 114.1 |
| O2-C3-C12 | 125.2 |
| C4-C3-C12 | 120.7 |
| C3-C4-C5 | 120.8 |
| C4-C5-C6 | 120.1 |
| C5-C6-C7 | 125.0 |
| C5-C6-C11 | 118.8 |
| C7-C6-C11 | 116.2 |
| C6-C7-C8 | 117.7 |
| C7-C8-N9 | 123.6 |
| C8-N9-N10 | 120.0 |
| N9-N10-C11 | 119.9 |
| N10-C11-C12 | 116.7 |